Heats of reaction (calculated, isolated molecules, 298.15 K, from a machine-learned potential, ±3 kJ/mol)

reaction,type,reaction enthalpy (kJ/mol),ΔG (kJ/mol)
CCCN=CCS + methane (C) = CC=NCCC + methanethiol (CS),exchange of groups with methane,13.9,5.0
CCCN=CCS + chlorine (ClCl) = CCC(Cl)N=CCS + hydrogen chloride (Cl),chlorination of a saturated carbon,-137.6,-134.2
CCCN=CCSC + hydrogen ([H][H]) = CCCNCCSC,hydrogenation of the C=N bond,-80.9,-46.2
CCCN=CCSC + chlorine (ClCl) = CSCC=NCC(C)Cl + hydrogen chloride (Cl),chlorination of a saturated carbon,-133.6,-130.1
CCN=CCC(C)(C)C + methane (C) = ethane (CC) + CN=CCC(C)(C)C,exchange of groups with methane,18.4,14.3
CCN=CCC(C)(C)C + chlorine (ClCl) = CCN=CC(Cl)C(C)(C)C + hydrogen chloride (Cl),chlorination of a saturated carbon,-125.2,-122.3
CCN=CCCO + hydrogen ([H][H]) = CCNCCCO,hydrogenation of the C=N bond,-81.7,-44.6
CCN=CCCO + chlorine (ClCl) = CCN=CC(Cl)CO + hydrogen chloride (Cl),chlorination of a saturated carbon,-121.9,-119.5
CCN=CCNC(C)=O + chlorine (ClCl) = CCN=CCNC(=O)CCl + hydrogen chloride (Cl),chlorination of a saturated carbon,-112.0,-107.3
CCN=CCNC(C)=O + methane (C) = ethane (CC) + CCN=CCNC=O,exchange of groups with methane,36.8,36.0
CCN=CCOC(C)=O + water (O) = acetic acid (CC(=O)O) + CCN=CCO,hydrolysis of the C(=O)-O bond,1.2,-3.1
CCN=CCOC(C)=O + hydrogen ([H][H]) = CCNCCOC(C)=O,hydrogenation of the C=N bond,-93.2,-56.6
CCN=CCS(C)(=O)=O + chlorine (ClCl) = CS(=O)(=O)CC=NCCCl + hydrogen chloride (Cl),chlorination of a saturated carbon,-121.4,-116.8
CCN=CCS(C)(=O)=O + chlorine (ClCl) = CCN=CCS(=O)(=O)CCl + hydrogen chloride (Cl),chlorination of a saturated carbon,-94.2,-91.1
CN(C)CC=NCC#N + methane (C) = CC=NCC#N + trimethylamine (CN(C)C),exchange of groups with methane,12.0,5.8
CN(C)CC=NCC#N + chlorine (ClCl) = CN(CCl)CC=NCC#N + hydrogen chloride (Cl),chlorination of a saturated carbon,-140.4,-138.0